Deprotonation enthalpies (computed, gas phase, 298.15 K, from a machine-learned potential, ±0.5 kcal/mol)

COP(=O)(O)OCC(=O)O:

ion formed	atom	deprotonation enthalpy (kcal/mol)
COP(=O)([O-])OCC(=O)O	O	312.8

OCCc1cccc(F)c1:

ion formed	atom	deprotonation enthalpy (kcal/mol)
[O-]CCc1cccc(F)c1	O	369.0

CC(=O)ON=COC(F)(F)F:

ion formed	atom	deprotonation enthalpy (kcal/mol)
[CH2-]C(=O)ON=COC(F)(F)F	C	361.1

CC(=O)c1cccc(OCC(N)=O)c1:

ion formed	atom	deprotonation enthalpy (kcal/mol)
CC(=O)c1cccc(OCC([NH-])=O)c1	N	349.4
[CH2-]C(=O)c1cccc(OCC(N)=O)c1	C	357.8
CC(=O)c1cccc(O[CH-]C(N)=O)c1	C	364.1

C=CC(C(=O)O)c1ccccc1:

ion formed	atom	deprotonation enthalpy (kcal/mol)
C=CC(C(=O)[O-])c1ccccc1	O	338.0
C=C[C-](C(=O)O)c1ccccc1	C	347.0